# Bonds broken and formed, computed (gas phase, 298.15 K, bond dissociation enthalpies in kJ/mol, ±2 kJ/mol)

CSC1CCCC1CO + CCl -> CCO + CSC1CCCC1Cl
Broken: C-C in CSC1CCCC1CO 353.9, C-Cl in CCl 349.7
Formed: C-C in CCO 363.9, C-Cl in CSC1CCCC1Cl 348.7
ΔH = 703.6 - 712.6 = -9.0 kJ/mol